**Conformers of C1CC[C@@H]2NNC[C@H]2NC1 (calculated, gas phase, atoms numbered as in the SMILES, hydrogens last, ±0.1 kcal/mol)**

| conformer | shape | ΔE (kcal/mol) |
| --- | --- | --- |
| 1 | differs in other angles | 0.00 |
| 2 | differs in other angles | 4.82 |
| 3 | differs in other angles | 9.57 |